Calculated tautomeric equilibria (gas phase, 298.15 K, ±0.5 kcal/mol):

tautomer A	tautomer B	ΔH (A to B) (kcal/mol)	ΔG (A to B) (kcal/mol)
O=[N+]([O-])OOC(O)=CCCl	O=C(CCCl)OO[N+](=O)[O-]	-22.5	-22.3
O=[N+]([O-])OOC(O)=CCF	O=C(CCF)OO[N+](=O)[O-]	-23.2	-23.1